Reaction enthalpies from bond strengths (computed, isolated molecules, 298.15 K, bond dissociation enthalpies in kJ/mol, from a machine-learned potential, ±2 kJ/mol)

CSCC(C)S(C)(=O)=O + chlorine, ClCl → CSCCl + CC(Cl)S(C)(=O)=O
Broken: C-C in CSCC(C)S(C)(=O)=O 343, Cl-Cl in chlorine, ClCl 242
Formed: C-Cl in CSCCl 318, C-Cl in CC(Cl)S(C)(=O)=O 343
ΔH = 585 - 661 = -76 kJ/mol